Electron affinities of radicals, calculated (gas phase, 298.15 K, ±2 kJ/mol)

radical: anion; electron affinity (kJ/mol)
CN1C=C[N]C=C1: CN1C=C[N-]C=C1; 49.5
CC(C)(C)C[N]CC(C)(C)C: CC(C)(C)C[N-]CC(C)(C)C; 96.1
CC1CC[C](C#N)CC1C(=O)Nc1ccccn1: CC1CC[C-](C#N)CC1C(=O)Nc1ccccn1; 151.3
CC(C)[CH]C(=O)C=CCC(C)C: CC(C)[CH-]C(=O)C=CCC(C)C; 186.0
CC1CCC(C#N)C[C]1C(=O)Nc1ccccn1: CC1CCC(C#N)C[C-]1C(=O)Nc1ccccn1; 208.7
C=CS(=O)(=O)[CH]Cc1ccccc1: C=CS(=O)(=O)[CH-]Cc1ccccc1; 218.4
[NH]c1cc(=O)cco1: [NH-]c1cc(=O)cco1; 256.1
CCC[N]C(=O)OCBr: CCC[N-]C(=O)OCBr; 297.5
CC1CCC(C#N)CC1C(=O)[N]c1ccccn1: CC1CCC(C#N)CC1C(=O)[N-]c1ccccn1; 319.5